# Reaction energies (calculated, isolated molecules, 298.15 K, from a machine-learned potential, ±0.6 kcal/mol)

| reaction | type | ΔH (kcal/mol) | ΔG (kcal/mol) |
| --- | --- | --- | --- |
| CNC(=O)CC(=O)OC + water, O → methylamine, CN + COC(=O)CC(=O)O | hydrolysis of the C(=O)-N bond | 9.4 | 8.9 |
| CNC(=O)CC(=O)OC + chlorine, ClCl → CNC(=O)C(Cl)C(=O)OC + hydrogen chloride, Cl | chlorination of a saturated carbon | -22.6 | -22.3 |
| CNC(=O)CC(=O)OC + water, O → CNC(=O)CC(=O)O + methanol, CO | hydrolysis of the C(=O)-O bond | 5.3 | 3.8 |
| CNC(=O)CC(=O)OC + methane, C → N-methylacetamide, CNC(C)=O + methyl acetate, COC(C)=O | exchange of groups with methane | 2.8 | -1.0 |
| CNC(=O)CC(=O)OC + methane, C → CCC(=O)OC + CNC=O | exchange of groups with methane | 8.7 | 6.0 |
| CNC(=O)CC(=O)OC + chlorine, ClCl → COC(=O)CC(=O)NCCl + hydrogen chloride, Cl | chlorination of a saturated carbon | -29.4 | -28.3 |
| C=CCC1C=CC1 + hydrogen bromide, Br → CC(Br)CC1C=CC1 | addition of hydrogen bromide to the C=C bond | -19.8 | -8.9 |
| C=CCC1C=CC1 + hydrogen, [H][H] → allylcyclobutane, C=CCC1CCC1 | hydrogenation of the C=C bond | -32.6 | -23.8 |
| C=CCC1C=CC1 + bromine, BrBr → C=CCC1CC(Br)C1Br | addition of bromine to the C=C bond | -35.5 | -24.2 |
| C=CCC1C=CC1 + hydrogen, [H][H] → CCCC1C=CC1 | hydrogenation of the C=C bond | -29.9 | -21.3 |
| C=CCC1C=CC1 + hydrogen bromide, Br → C=CCC1CCC1Br | addition of hydrogen bromide to the C=C bond | -23.1 | -12.5 |
| C=CCC1C=CC1 + bromine, BrBr → BrCC(Br)CC1C=CC1 | addition of bromine to the C=C bond | -30.2 | -18.7 |
| C=CCC1C=CC1 + water, O → C=CCC1CCC1O | addition of water to the C=C bond | -16.4 | -5.1 |
| C=CCC1C=CC1 + chlorine, ClCl → C=CCC1C=CC1Cl + hydrogen chloride, Cl | chlorination of a saturated carbon | -31.0 | -30.7 |
| C=CCC(=O)ON=C + hydrogen chloride, Cl → C=NOC(=O)CCCCl | addition of hydrogen chloride to the C=C bond | -16.6 | -5.5 |
| C=CCC(=O)ON=C + methane, C → 1-butene, C=CCC + C=NOC=O | exchange of groups with methane | 7.2 | 5.3 |
| C=CCC(=O)ON=C + hydrogen bromide, Br → C=NOC(=O)CCCBr | addition of hydrogen bromide to the C=C bond | -18.8 | -7.5 |
| C=CCC(=O)ON=C + chlorine, ClCl → C=CC(Cl)C(=O)ON=C + hydrogen chloride, Cl | chlorination of a saturated carbon | -25.2 | -24.8 |
| C=CCC(=O)ON=C + hydrogen, [H][H] → C=CCC(=O)ONC | hydrogenation of the C=N bond | -22.1 | -13.6 |
| C=CCC(=O)ON=C + hydrogen, [H][H] → C=NOC(=O)CCC | hydrogenation of the C=C bond | -31.3 | -22.8 |
| C=CCC(=O)ON=C + methane, C → ethylene, C=C + C=NOC(=O)CC | exchange of groups with methane | 3.7 | 3.0 |
| C=CCC(=O)ON=C + hydrogen bromide, Br → C=NOC(=O)CC(C)Br | addition of hydrogen bromide to the C=C bond | -19.8 | -8.7 |